**Calculated conformers (gas phase, atoms numbered as in the SMILES, hydrogens last, machine-learned potential, ±0.004 eV)**

NCc1ccc2ccccc2c1:

conformer	shape	ΔE (eV)
1	H13-N1-C2-C3 -65°; N1-C2-C3-C4 -53°	0.000
2	H13-N1-C2-C3 62°; N1-C2-C3-C4 -73°	0.006
3	H13-N1-C2-C3 173°; N1-C2-C3-C4 164°	0.012

NCc1cccc2ccc(-c3ccccc3)cc12:

conformer	shape	ΔE (eV)
1	H19-N1-C2-C3 58°; N1-C2-C3-C4 -113°; C9-C10-C11-C12 -38°	0.000
2	H19-N1-C2-C3 -57°; N1-C2-C3-C4 103°; C9-C10-C11-C12 -38°	0.004
3	H19-N1-C2-C3 59°; N1-C2-C3-C4 -113°; C9-C10-C11-C12 -144°	0.017
4	H19-N1-C2-C3 -59°; N1-C2-C3-C4 -1°; C9-C10-C11-C12 39°	0.026
5	H19-N1-C2-C3 -58°; N1-C2-C3-C4 103°; C9-C10-C11-C12 -90°	0.106

NCc1cccc2ccc(C(F)(F)F)cc12:

conformer	shape	ΔE (eV)
1	H17-N1-C2-C3 60°; N1-C2-C3-C4 -114°; C9-C10-C11-F12 -178°	0.000
2	H17-N1-C2-C3 -60°; N1-C2-C3-C4 1°; C9-C10-C11-F12 -59°	0.028
3	H17-N1-C2-C3 -176°; N1-C2-C3-C4 -99°; C9-C10-C11-F12 57°	0.050